Reaction enthalpies from bond strengths, computed (gas phase, 298.15 K, bond dissociation enthalpies in kJ/mol, from a machine-learned potential, ±2 kJ/mol)

COCC#CCCN + CCl -> COC + NCCC#CCCl; broken O-C in COCC#CCCN 301.9, C-Cl in CCl 349.7; formed O-C in COC 349.5, C-Cl in NCCC#CCCl 293.5; ΔH 651.6 - 643.0 = 8.6 kJ/mol